Enthalpies of isomers of C12H16N2O3S, computed (gas phase, 298.15 K, ±1.2 kJ/mol)

| isomer | enthalpy above the lowest of these (kJ/mol) |
| --- | --- |
| CC(=O)N[C@H]1C[C@H]1CNS(=O)(=O)c1ccccc1 | 3.5 |
| CC(=O)N[C@H]1C[C@@H]1CNS(=O)(=O)c1ccccc1 | 0.0 |